# Calculated conformers (isolated molecules, atoms numbered as in the SMILES, hydrogens last, machine-learned potential, ±0.1 kcal/mol)

## C(=N/CNc1nncs1)/[C@]12CCCCC[C@@H]1CCSC2

conformer,shape,relative energy (kcal/mol)
1,C1-N2-C3-N4 166°; N2-C3-N4-C5 -73°; C3-N4-C5-N6 -20°; N2-C1-C10-C11 -53°; C1 on C10 axial; C11 on C10 equatorial; C15 on C16 equatorial,0.00
2,C1-N2-C3-N4 170°; N2-C3-N4-C5 169°; C3-N4-C5-N6 12°; N2-C1-C10-C11 -48°; C1 on C10 axial; C11 on C10 equatorial; C15 on C16 equatorial,0.57
3,C1-N2-C3-N4 160°; N2-C3-N4-C5 173°; C3-N4-C5-N6 13°; N2-C1-C10-C11 -66°; C1 on C10 axial; C11 on C10 equatorial; C15 on C16 equatorial,1.27
4,C1-N2-C3-N4 -106°; N2-C3-N4-C5 179°; C3-N4-C5-N6 -14°; N2-C1-C10-C11 -55°; C1 on C10 axial; C11 on C10 equatorial; C15 on C16 equatorial,1.62
5,C1-N2-C3-N4 -171°; N2-C3-N4-C5 168°; C3-N4-C5-N6 12°; N2-C1-C10-C11 -45°,3.17

## C(=N/COc1nnn[nH]1)/[C@H]1CCOC[C@H]2CNCC[C@H]21

conformer,shape,relative energy (kcal/mol)
1,C1-N2-C3-O4 -146°; N2-C3-O4-C5 73°; C3-O4-C5-N6 11°; N2-C1-C10-C11 99°; C14 on C15 equatorial; C10 on C20 axial,0.00
2,C1-N2-C3-O4 -166°; N2-C3-O4-C5 73°; C3-O4-C5-N6 15°; N2-C1-C10-C11 -31°; C14 on C15 axial; C10 on C20 equatorial,0.38
3,C1-N2-C3-O4 4°; N2-C3-O4-C5 -90°; C3-O4-C5-N6 8°; N2-C1-C10-C11 153°; C14 on C15 axial; C10 on C20 equatorial,1.25
4,C1-N2-C3-O4 -133°; N2-C3-O4-C5 75°; C3-O4-C5-N6 10°; N2-C1-C10-C11 150°; C14 on C15 axial; C10 on C20 equatorial,2.01
5,C1-N2-C3-O4 -64°; N2-C3-O4-C5 -63°; C3-O4-C5-N6 -168°; N2-C1-C10-C11 105°; C14 on C15 axial; C10 on C20 equatorial; hydrogen bond N9-H···N2 2.25 Å,2.18

## C(=N/COc1nnn[nH]1)/[C@H]1CCOC[C@H]2CNCC[C@@H]21

conformer,shape,relative energy (kcal/mol)
1,C1-N2-C3-O4 -178°; N2-C3-O4-C5 179°; C3-O4-C5-N6 1°; N2-C1-C10-C11 114°; C14 on C15 equatorial; C10 on C20 equatorial,0.00
2,C1-N2-C3-O4 156°; N2-C3-O4-C5 -74°; C3-O4-C5-N6 -13°; N2-C1-C10-C11 -69°; C14 on C15 equatorial; C10 on C20 equatorial,1.07
3,C1-N2-C3-O4 -66°; N2-C3-O4-C5 174°; C3-O4-C5-N6 -6°; N2-C1-C10-C11 106°; C14 on C15 equatorial; C10 on C20 equatorial,1.24
4,C1-N2-C3-O4 -164°; N2-C3-O4-C5 -179°; C3-O4-C5-N6 -2°; N2-C1-C10-C11 -49°; C14 on C15 equatorial; C10 on C20 equatorial,2.42
5,C1-N2-C3-O4 154°; N2-C3-O4-C5 66°; C3-O4-C5-N6 140°; N2-C1-C10-C11 -69°; C14 on C15 equatorial; C10 on C20 equatorial; hydrogen bond N9-H···N2 2.23 Å,3.58

## C(=N/COc1nnn[nH]1)/[C@H]1CCOC[C@@H]2CNCC[C@H]21

conformer,shape,relative energy (kcal/mol)
1,C1-N2-C3-O4 -180°; N2-C3-O4-C5 178°; C3-O4-C5-N6 0°; N2-C1-C10-C11 122°; C14 on C15 equatorial; C10 on C20 equatorial,0.00
2,C1-N2-C3-O4 -107°; N2-C3-O4-C5 174°; C3-O4-C5-N6 -3°; N2-C1-C10-C11 70°; C14 on C15 equatorial; C10 on C20 equatorial,1.20
3,C1-N2-C3-O4 -68°; N2-C3-O4-C5 -63°; C3-O4-C5-N6 -165°; N2-C1-C10-C11 112°; C14 on C15 equatorial; C10 on C20 equatorial; hydrogen bond N9-H···N2 2.21 Å,1.62
4,C1-N2-C3-O4 -71°; N2-C3-O4-C5 177°; C3-O4-C5-N6 -5°; N2-C1-C10-C11 117°; C14 on C15 equatorial; C10 on C20 equatorial,2.01

## C(=N/COc1nnn[nH]1)/[C@H]1CCOC[C@@H]2CNCC[C@@H]21

conformer,shape,relative energy (kcal/mol)
1,C1-N2-C3-O4 166°; N2-C3-O4-C5 -74°; C3-O4-C5-N6 -11°; N2-C1-C10-C11 124°; C14 on C15 axial; C10 on C20 equatorial,0.00
2,C1-N2-C3-O4 56°; N2-C3-O4-C5 79°; C3-O4-C5-N6 3°; N2-C1-C10-C11 111°; C14 on C15 axial; C10 on C20 equatorial,2.79
3,C1-N2-C3-O4 150°; N2-C3-O4-C5 -73°; C3-O4-C5-N6 -14°; N2-C1-C10-C11 -74°; C14 on C15 axial; C10 on C20 equatorial,3.80
4,C1-N2-C3-O4 -169°; N2-C3-O4-C5 75°; C3-O4-C5-N6 14°; N2-C1-C10-C11 -113°; C14 on C15 axial; C10 on C20 equatorial,3.99
5,C1-N2-C3-O4 -145°; N2-C3-O4-C5 -65°; C3-O4-C5-N6 -144°; N2-C1-C10-C11 -56°; C14 on C15 axial; C10 on C20 equatorial; hydrogen bond N9-H···N2 2.21 Å,4.12

## C(=N/Cc1nc[nH]n1)/C1CCCCC1

conformer,shape,relative energy (kcal/mol)
1,C1-N2-C3-C4 91°; N2-C3-C4-N5 -63°; N2-C1-C9-C10 112°; C1 on C9 equatorial,0.00
2,C1-N2-C3-C4 -90°; N2-C3-C4-N5 -119°; N2-C1-C9-C10 -114°; C1 on C9 equatorial,1.09
3,C1-N2-C3-C4 171°; N2-C3-C4-N5 -78°; N2-C1-C9-C10 -102°; C1 on C9 equatorial,1.98
4,C1-N2-C3-C4 91°; N2-C3-C4-N5 -61°; N2-C1-C9-C10 -130°; C1 on C9 axial,2.40